Reaction enthalpies from bond strengths, computed (isolated molecules, 298.15 K, bond dissociation enthalpies in kJ/mol, machine-learned potential, ±2 kJ/mol)

CSc1cnnc(Cl)c1 + N (ammonia) -> CN (methylamine) + Sc1cnnc(Cl)c1: ΔH 46.1 kJ/mol
  broken: C-S in CSc1cnnc(Cl)c1 304.7, N-H in N (ammonia) 448.6
  formed: C-N in CN (methylamine) 352.4, S-H in Sc1cnnc(Cl)c1 354.8